Calculated reaction enthalpies from bond strengths (isolated molecules, 298.15 K, bond dissociation enthalpies in kJ/mol, from a machine-learned potential, ±1.9 kJ/mol)

C=COS(=O)(=O)O + Cl (hydrogen chloride) → O=S(=O)(O)OC=CCl + [H][H] (hydrogen)
Broken: C-H in C=COS(=O)(=O)O 480, Cl-H in Cl (hydrogen chloride) 431
Formed: C-Cl in O=S(=O)(O)OC=CCl 400, H-H in [H][H] (hydrogen) 435
ΔH = 911 - 835 = 76 kJ/mol

C=C(C)C(C#N)CCO + N (ammonia) → C=C(C)C(N)(C#N)CCO + [H][H] (hydrogen)
Broken: C-H in C=C(C)C(C#N)CCO 336, N-H in N (ammonia) 449
Formed: C-N in C=C(C)C(N)(C#N)CCO 283, H-H in [H][H] (hydrogen) 435
ΔH = 785 - 718 = 67 kJ/mol

C1NSC2COC12 + Cl (hydrogen chloride) → ClC12COC1CNS2 + [H][H] (hydrogen)
Broken: C-H in C1NSC2COC12 429, Cl-H in Cl (hydrogen chloride) 431
Formed: C-Cl in ClC12COC1CNS2 358, H-H in [H][H] (hydrogen) 435
ΔH = 860 - 793 = 67 kJ/mol